Computed effects of one substituent (gas phase)

Length of the C-C bond

substituent: molecule, length of the C-C bond (Å)
- methylthio: CSCC(O)(O)C(N)=O, 1.537
- isopropenyl: C=C(C)CC(O)(O)C(N)=O, 1.542
- methoxycarbonyl: COC(=O)CC(O)(O)C(N)=O, 1.536
- 4-chlorophenyl: NC(=O)C(O)(O)Cc1ccc(Cl)cc1, 1.532
- H: CC(O)(O)C(N)=O, 1.515
- nitro: NC(=O)C(O)(O)C[N+](=O)[O-], 1.536
- hydroxymethyl: NC(=O)C(O)(O)CCO, 1.526
- isopropyl: CC(C)CC(O)(O)C(N)=O, 1.524

Length of the C=O bond

substituent: molecule, length of the C=O bond (Å)
- acetamido: CC(=O)NNC(=O)N[Si](C)(C)C, 1.218
- 4-fluorophenyl: C[Si](C)(C)NC(=O)Nc1ccc(F)cc1, 1.220
- hydroxymethyl: C[Si](C)(C)NC(=O)NCO, 1.226
- ethynyl: C#CNC(=O)N[Si](C)(C)C, 1.217
- 4-nitrophenyl: C[Si](C)(C)NC(=O)Nc1ccc([N+](=O)[O-])cc1, 1.218
- carboxy: C[Si](C)(C)NC(=O)NC(=O)O, 1.216
- silyl: C[Si](C)(C)NC(=O)N[SiH3], 1.227
- chloro: C[Si](C)(C)NC(=O)NCl, 1.218
- difluoromethyl: C[Si](C)(C)NC(=O)NC(F)F, 1.218
- aminomethyl: C[Si](C)(C)NC(=O)NCN, 1.225
- amino: C[Si](C)(C)NC(=O)NN, 1.222
- 4-methoxyphenyl: COc1ccc(NC(=O)N[Si](C)(C)C)cc1, 1.223
- H: C[Si](C)(C)NC(N)=O, 1.219
- methylthio: CSNC(=O)N[Si](C)(C)C, 1.220